Relaxed molecules: calculated positions (Å); atoms in the order of the SMILES, hydrogens last

CC(=O)NC[C@@](O)(C#N)CC#N

Double bond: C2=O3
Triple bonds: C8#N9, C11#N12

Angles: C1–C2–O3 122°, C1–C2–N4 116°, O3–C2–N4 122°, C2–N4–C5 123°, N4–C5–C6 115°, C5–C6–O7 113°, C5–C6–C8 108°, C5–C6–C10 110°, O7–C6–C8 111°, O7–C6–C10 105°, C8–C6–C10 110°, C6–C8–N9 178°, C6–C10–C11 113°, C10–C11–N12 177°

atom,x (Å),y (Å),z (Å)
C1,2.525,-0.708,-2.061
C2,1.252,-0.078,-1.574
O3,0.289,0.096,-2.314
N4,1.214,0.270,-0.268
C5,0.054,0.878,0.345
C6,-1.181,-0.041,0.447
O7,-1.895,-0.114,-0.750
C8,-0.726,-1.390,0.876
N9,-0.333,-2.428,1.196
C10,-2.181,0.520,1.469
C11,-1.628,0.624,2.817
N12,-1.144,0.724,3.861
H13,2.374,-1.786,-2.106
H14,3.374,-0.497,-1.416
H15,2.724,-0.352,-3.067
H16,1.983,0.006,0.321
H17,-0.254,1.750,-0.234
H18,0.347,1.201,1.342
H19,-1.249,-0.066,-1.482
H20,-2.484,1.508,1.123
H21,-3.062,-0.118,1.474

CS/N=C/C=C/CC(C)=O

Double bonds: N3=C4, C5=C6, C8=O10

Angles: C1–S2–N3 98°, S2–N3–C4 117°, N3–C4–C5 120°, C4–C5–C6 122°, C5–C6–C7 124°, C6–C7–C8 113°, C7–C8–C9 116°, C7–C8–O10 122°, C9–C8–O10 122°

N3=C4 E: S2 and C5 on opposite sides
C5=C6 E: C4 and C7 on opposite sides

atom,x (Å),y (Å),z (Å)
C1,-2.190,-3.759,-3.089
S2,-1.471,-3.720,-1.451
N3,-0.939,-2.118,-1.464
C4,-0.338,-1.691,-0.412
C5,0.138,-0.324,-0.352
C6,0.768,0.166,0.725
C7,1.267,1.566,0.827
C8,0.870,2.256,2.122
C9,1.086,3.746,2.166
O10,0.424,1.640,3.062
H11,-2.590,-4.762,-3.223
H12,-2.994,-3.033,-3.167
H13,-1.430,-3.567,-3.841
H14,-0.167,-2.320,0.466
H15,-0.048,0.292,-1.224
H16,0.923,-0.469,1.589
H17,0.936,2.168,-0.022
H18,2.363,1.587,0.802
H19,0.952,4.109,3.180
H20,2.079,4.001,1.798
H21,0.363,4.230,1.509

FC(F)c1ccc(-c2cccs2)cc1

Aromatic bonds: C4:C5, C4:C14, C5:C6, C6:C7, C7:C13, C8:C9, C8:S12, C9:C10, C10:C11, C11:S12, C13:C14

Angles: F1–C2–F3 107°, F1–C2–C4 110°, F3–C2–C4 111°, C2–C4–C5 121°, C2–C4–C14 120°, C5–C4–C14 120°, C4–C5–C6 120°, C5–C6–C7 121°, C6–C7–C8 121°, C6–C7–C13 119°, C8–C7–C13 120°, C7–C8–C9 128°, C7–C8–S12 121°, C9–C8–S12 110°, C8–C9–C10 113°, C9–C10–C11 112°, C10–C11–S12 112°, C8–S12–C11 92°, C7–C13–C14 121°, C4–C14–C13 120°

atom,x (Å),y (Å),z (Å)
F1,-0.004,3.214,-3.293
C2,-0.868,3.128,-2.246
F3,-2.124,3.080,-2.760
C4,-0.581,1.904,-1.429
C5,-1.616,1.187,-0.841
C6,-1.335,0.084,-0.045
C7,-0.016,-0.322,0.175
C8,0.289,-1.478,1.021
C9,1.422,-1.714,1.760
C10,1.374,-2.939,2.475
C11,0.207,-3.617,2.269
S12,-0.832,-2.775,1.205
C13,1.016,0.402,-0.430
C14,0.738,1.508,-1.218
H15,-0.782,4.057,-1.681
H16,-2.640,1.489,-1.004
H17,-2.147,-0.457,0.421
H18,2.247,-1.020,1.808
H19,2.164,-3.296,3.118
H20,-0.095,-4.565,2.681
H21,2.040,0.081,-0.299
H22,1.544,2.052,-1.689